# Deprotonation enthalpies (computed, isolated molecules, 298.15 K, ±0.02 eV)

## CC(=O)CC1C=CNC=C1

ion formed: atom, deprotonation enthalpy (eV)
CC(=O)CC1C=C[N-]C=C1: N, 15.437
CC(=O)[CH-]C1C=CNC=C1: C, 15.839
[CH2-]C(=O)CC1C=CNC=C1: C, 15.921

## CC(=O)NC1C=CNC=C1

CC(=O)NC1C=C[N-]C=C1: N, 15.259
CC(=O)[N-]C1C=CNC=C1: N, 15.680
[CH2-]C(=O)NC1C=CNC=C1: C, 16.367

## CC(C)C1C=CNC=C1

CC(C)C1C=C[N-]C=C1: N, 15.678

## CC1C=CNC=C1

CC1C=C[N-]C=C1: N, 15.736

## CCC1C=CNC=C1

CCC1C=C[N-]C=C1: N, 15.707

## COC(=O)C1C=CNC=C1

COC(=O)[C-]1C=CNC=C1: C, 15.517
COC(=O)C1C=C[N-]C=C1: N, 15.523

## COC1C=CNC=C1

COC1C=C[N-]C=C1: N, 15.324

## COCC1C=CNC=C1

COCC1C=C[N-]C=C1: N, 15.678

## COc1ccc(C2C=CNC=C2)cc1

COc1ccc(C2C=C[N-]C=C2)cc1: N, 15.571